**Electron affinities of radicals, calculated (isolated molecules, 298.15 K, ±1.8 kJ/mol)**

| radical | anion | electron affinity (kJ/mol) |
| --- | --- | --- |
| CC(C[O])c1ccco1 | CC(C[O-])c1ccco1 | 201 |
| CC(F)C[O] | CC(F)C[O-] | 206 |
| CC(S)C[O] | CC(S)C[O-] | 214 |
| CC(C[O])c1ccc(F)cc1 | CC(C[O-])c1ccc(F)cc1 | 216 |
| CC(C[O])c1ccc(Cl)cc1 | CC(C[O-])c1ccc(Cl)cc1 | 221 |
| CCC(Br)C[O] | CCC(Br)C[O-] | 231 |
| CCCC(Br)C[O] | CCCC(Br)C[O-] | 232 |
| CC([S])CO | CC([S-])CO | 242 |
| CC(C[O])c1ccc([N+](=O)[O-])cc1 | CC(C[O-])c1ccc([N+](=O)[O-])cc1 | 247 |